Calculated positions (Å), relaxed molecules. Atoms in the order of the SMILES, hydrogens last

19
C4H9BrO4S
C -1.908 -0.905 -2.432
O -1.611 -0.043 -1.327
C -0.508 -0.361 -0.617
O -0.435 -1.685 -0.360
Br 1.144 0.163 -1.760
C -0.506 0.542 0.609
S 0.758 0.248 1.840
C 2.131 1.269 1.429
O 1.170 -1.130 1.718
O 0.222 0.716 3.080
H -2.776 -0.467 -2.911
H -1.065 -0.923 -3.121
H -2.128 -1.908 -2.083
H 0.240 -1.820 0.332
H -0.484 1.588 0.319
H -1.429 0.341 1.157
H 1.806 2.306 1.431
H 2.848 1.097 2.230
H 2.532 0.971 0.467

SMILES: CO[C@@](O)(Br)CS(C)(=O)=O


34
C16H16O2
C 2.413 1.724 -1.551
C 3.038 0.588 -1.863
O 2.615 -0.688 -1.679
C 1.348 -0.848 -1.030
C 0.242 -0.584 -2.010
C -0.873 0.118 -1.781
C -1.284 0.733 -0.510
C -1.905 1.984 -0.527
C -2.281 2.610 0.655
C -2.069 1.999 1.890
C -2.493 2.661 3.170
C -1.473 0.739 1.904
C -1.087 0.112 0.727
C 1.304 -2.238 -0.505
C 0.523 -3.313 -0.782
C 0.962 -4.362 0.088
C 1.970 -3.836 0.824
O 2.191 -2.540 0.482
H 2.922 2.652 -1.757
H 1.426 1.771 -1.116
H 4.017 0.585 -2.320
H 1.303 -0.150 -0.189
H 0.429 -0.969 -3.005
H -1.535 0.293 -2.623
H -2.081 2.475 -1.475
H -2.747 3.586 0.617
H -3.359 2.156 3.600
H -1.695 2.630 3.909
H -2.763 3.702 3.003
H -1.314 0.236 2.850
H -0.661 -0.883 0.767
H -0.268 -3.348 -1.512
H 0.578 -5.364 0.155
H 2.604 -4.232 1.595

SMILES: C=CO[C@@H](/C=C\c1ccc(C)cc1)c1ccco1


18
C6H7NO3S
O 2.342 -1.310 0.921
C 1.252 -1.194 0.427
N 0.671 -2.080 -0.461
C -0.573 -1.695 -0.923
O -1.272 -2.328 -1.669
C -0.866 -0.320 -0.339
S -2.504 -0.248 0.421
C 0.250 -0.071 0.676
C 0.921 1.276 0.588
C 0.186 2.474 0.204
O 1.064 1.817 -0.723
H 1.121 -2.932 -0.753
H -0.791 0.394 -1.159
H -3.147 -0.783 -0.625
H -0.113 -0.211 1.698
H 1.803 1.373 1.209
H -0.869 2.397 -0.034
H 0.530 3.441 0.546

SMILES: O=C1NC(=O)[C@@H](S)[C@@H]1[C@@H]1CO1


24
C8H8F6O2
C 1.723 1.618 0.026
C 0.580 2.000 -0.538
C -0.313 1.052 -1.281
O -1.627 1.038 -0.773
C -1.731 0.477 0.532
C -1.357 -0.969 0.558
C -0.341 -1.395 1.297
O -0.015 -2.739 1.331
C 1.135 -3.036 1.969
F 1.104 -2.679 3.253
F 2.184 -2.418 1.420
F 1.320 -4.335 1.894
C -0.451 1.448 -2.741
F -0.954 2.676 -2.882
F 0.746 1.430 -3.336
F -1.242 0.605 -3.402
H 2.352 2.320 0.555
H 2.066 0.593 -0.041
H 0.236 3.024 -0.470
H 0.127 0.049 -1.277
H -1.115 1.038 1.240
H -2.776 0.611 0.802
H -1.919 -1.667 -0.049
H 0.266 -0.746 1.912

SMILES: C=C[C@@H](OC/C=C/OC(F)(F)F)C(F)(F)F